Reaction enthalpies from bond strengths, calculated (gas phase, 298.15 K, bond dissociation enthalpies in kJ/mol, machine-learned potential, ±2 kJ/mol)

O=Cn1cnnc1NO + water, O -> O=C(O)n1cnnc1NO + hydrogen, [H][H]
Broken: C-H in O=Cn1cnnc1NO 402.2, O-H in water, O 496.4
Formed: C-O in O=C(O)n1cnnc1NO 465.8, H-H in hydrogen, [H][H] 435.4
ΔH = 898.6 - 901.2 = -2.6 kJ/mol